Computed proton affinities of O=C(CCl)Cc1cccs1 (isolated molecules, 298.15 K, machine-learned potential, ±2 kJ/mol)

ion formed            atom  proton affinity (kJ/mol)
[OH+]=C(CCl)Cc1cccs1  O     818.0